Proton affinities of Clc1n[nH]c(Br)n1 (calculated, isolated molecules, 298.15 K, machine-learned potential, ±0.019 eV)

{"ion_formed": "Clc1n[nH]c(Br)[nH+]1", "atom": "N", "proton_affinity_ev": 8.881}
{"ion_formed": "Clc1nc(Br)[nH][nH+]1", "atom": "N", "proton_affinity_ev": 8.505}